Bond strengths (computed, isolated molecules, 298.15 K, some bonds left out, ±2 kJ/mol):

CC(C)(C)COC(=O)C(O)C(=O)O

| bond | radicals formed | bond dissociation enthalpy (kJ/mol) |
| --- | --- | --- |
| O-H | CC(C)(C)COC(=O)C([O])C(=O)O + [H] (hydrogen atom) | 470.3 |
| O-H | CC(C)(C)COC(=O)C(O)C([O])=O + [H] (hydrogen atom) | 467.5 |
| C-O | CC(C)(C)COC(=O)C(O)[C]=O + [OH] (hydroxyl radical) | 460.0 |
| C-H | [CH2]C(C)(C)COC(=O)C(O)C(=O)O + [H] (hydrogen atom) | 428.9 |
| C-O | CC(C)(C)C[O] + O=[C]C(O)C(=O)O | 426.0 |
| C-H | CC(C)(C)[CH]OC(=O)C(O)C(=O)O + [H] (hydrogen atom) | 417.8 |
| C-O | [CH2]C(C)(C)C + [O]C(=O)C(O)C(=O)O | 398.2 |
| C-C | C[C](C)C (tert-butyl radical) + [CH2]OC(=O)C(O)C(=O)O | 377.3 |
| C-O | CC(C)(C)COC(=O)[CH]C(=O)O + [OH] (hydroxyl radical) | 367.3 |
| C-C | [CH3] (methyl radical) + C[C](C)COC(=O)C(O)C(=O)O | 366.9 |
| C-H | CC(C)(C)COC(=O)[C](O)C(=O)O + [H] (hydrogen atom) | 351.6 |
| C-C | CC(C)(C)CO[C]=O + O=C(O)[CH]O | 316.3 |
| C-C | CC(C)(C)COC(=O)[CH]O + O=[C]O | 314.8 |

CC(C)(C)COC(=O)C(O)C(F)(F)F

| bond | radicals formed | bond dissociation enthalpy (kJ/mol) |
| --- | --- | --- |
| C-F | CC(C)(C)COC(=O)C(O)[C](F)F + [F] (fluorine atom) | 528.5 |
| O-H | CC(C)(C)COC(=O)C([O])C(F)(F)F + [H] (hydrogen atom) | 471.3 |
| C-O | CC(C)(C)C[O] + O=[C]C(O)C(F)(F)F | 429.9 |
| C-H | [CH2]C(C)(C)COC(=O)C(O)C(F)(F)F + [H] (hydrogen atom) | 429.8 |
| C-H | CC(C)(C)[CH]OC(=O)C(O)C(F)(F)F + [H] (hydrogen atom) | 417.8 |
| C-O | [CH2]C(C)(C)C + [O]C(=O)C(O)C(F)(F)F | 401.8 |
| C-O | CC(C)(C)COC(=O)[CH]C(F)(F)F + [OH] (hydroxyl radical) | 391.1 |
| C-C | C[C](C)C (tert-butyl radical) + [CH2]OC(=O)C(O)C(F)(F)F | 374.5 |
| C-H | CC(C)(C)COC(=O)[C](O)C(F)(F)F + [H] (hydrogen atom) | 368.4 |
| C-C | CC(C)(C)CO[C]=O + O[CH]C(F)(F)F | 367.4 |
| C-C | [CH3] (methyl radical) + C[C](C)COC(=O)C(O)C(F)(F)F | 365.8 |
| C-C | CC(C)(C)COC(=O)[CH]O + F[C](F)F | 340.1 |

CC(C)(C)COC(=O)C(O)C1CC1

| bond | radicals formed | bond dissociation enthalpy (kJ/mol) |
| --- | --- | --- |
| O-H | CC(C)(C)COC(=O)C([O])C1CC1 + [H] (hydrogen atom) | 462.4 |
| C-H | CC(C)(C)COC(=O)C(O)C1[CH]C1 + [H] (hydrogen atom) | 456.9 |
| C-H | CC(C)(C)COC(=O)C(O)[C]1CC1 + [H] (hydrogen atom) | 452.6 |
| C-H | [CH2]C(C)(C)COC(=O)C(O)C1CC1 + [H] (hydrogen atom) | 429.4 |
| C-O | CC(C)(C)C[O] + O=[C]C(O)C1CC1 | 426.0 |
| C-H | CC(C)(C)[CH]OC(=O)C(O)C1CC1 + [H] (hydrogen atom) | 415.6 |
| C-C | CC(C)(C)CO[C]=O + O[CH]C1CC1 | 374.2 |
| C-C | C[C](C)C (tert-butyl radical) + [CH2]OC(=O)C(O)C1CC1 | 370.4 |
| C-C | [CH3] (methyl radical) + C[C](C)COC(=O)C(O)C1CC1 | 369.2 |
| C-O | CC(C)(C)COC(=O)[CH]C1CC1 + [OH] (hydroxyl radical) | 366.2 |
| C-C | CC(C)(C)COC(=O)[CH]O + [CH]1CC1 | 357.6 |
| C-H | CC(C)(C)COC(=O)[C](O)C1CC1 + [H] (hydrogen atom) | 338.2 |